Computed bond dissociation enthalpy by substituent (isolated molecules, 298.15 K, from a machine-learned potential, ±2 kJ/mol)

substituent	molecule	product	bond dissociation enthalpy (kJ/mol)
bromo	O=C(O)c1c[nH]c(Br)n1	O=C(O)c1[c][nH]c(Br)n1 + [H]	513.2
carbamoyl	NC(=O)c1nc(C(=O)O)c[nH]1	NC(=O)c1nc(C(=O)O)[c][nH]1 + [H]	512.8
methylsulfonyl	CS(=O)(=O)c1nc(C(=O)O)c[nH]1	CS(=O)(=O)c1nc(C(=O)O)[c][nH]1 + [H]	514.5
phenyl	O=C(O)c1c[nH]c(-c2ccccc2)n1	O=C(O)c1[c][nH]c(-c2ccccc2)n1 + [H]	512.1
hydroxy	O=C(O)c1c[nH]c(O)n1	O=C(O)c1[c][nH]c(O)n1 + [H]	514.1
ethynyl	C#Cc1nc(C(=O)O)c[nH]1	C#Cc1nc(C(=O)O)[c][nH]1 + [H]	512.6
acetyl	CC(=O)c1nc(C(=O)O)c[nH]1	CC(=O)c1nc(C(=O)O)[c][nH]1 + [H]	512.9
acetoxy	CC(=O)Oc1nc(C(=O)O)c[nH]1	CC(=O)Oc1nc(C(=O)O)[c][nH]1 + [H]	513.2
hydroxymethyl	O=C(O)c1c[nH]c(CO)n1	O=C(O)c1[c][nH]c(CO)n1 + [H]	512.8
acetamido	CC(=O)Nc1nc(C(=O)O)c[nH]1	CC(=O)Nc1nc(C(=O)O)[c][nH]1 + [H]	514.0
carboxy	O=C(O)c1c[nH]c(C(=O)O)n1	O=C(O)c1[c][nH]c(C(=O)O)n1 + [H]	512.5
cyclopropyl	O=C(O)c1c[nH]c(C2CC2)n1	O=C(O)c1[c][nH]c(C2CC2)n1 + [H]	512.0